Proton affinities (calculated, gas phase, 298.15 K, ±0.02 eV)

O=C1CCC(c2ccccc2)CC1F:

ion formed: atom, proton affinity (eV)
- [OH+]=C1CCC(c2ccccc2)CC1F: O, 8.658

COc1cc(Cl)n[nH]1:

- C[OH+]c1cc(Cl)n[nH]1: O, 7.297

CC(=O)OC1CCCO1:

- CC(=[OH+])OC1CCCO1: O, 8.987

CC(O)(O)c1ccncc1:

- CC(O)(O)c1cc[nH+]cc1: N, 9.804

CN(C)CC(=O)c1cccc(N(C)C)c1:

- CN(C)c1cccc(C(=O)C[NH+](C)C)c1: N, 10.333
- CN(C)CC(=O)c1cccc([NH+](C)C)c1: N, 9.788

CC(=O)Oc1ccc([N+](=O)[O-])c(N(C)C)c1:

- CC(=O)Oc1ccc([N+](=O)[O-])c([NH+](C)C)c1: N, 9.873
- CC(=[OH+])Oc1ccc([N+](=O)[O-])c(N(C)C)c1: O, 8.547
- CC(=O)[OH+]c1ccc([N+](=O)[O-])c(N(C)C)c1: O, 7.765